Geometry, calculated (isolated molecules, Å, at the energy minimum)

C[S@](=O)[C@@H]1C[C@@H]1c1ccncc1, C9H11NOS

23
C[S@](=O)[C@@H]1C[C@@H]1c1ccncc1 C9H11NOS
O -0.982 1.032 -2.357
H -1.813 -0.458 1.462
C -0.180 3.241 -1.176
H -1.221 3.557 -1.181
H 0.350 -3.336 -2.128
N 1.578 -3.306 -0.481
C 1.823 -2.711 0.688
H 0.337 3.595 -0.286
C -0.900 -0.113 0.992
H 2.671 -3.087 1.245
H 0.783 1.216 1.507
H -1.108 -1.479 -1.380
C -0.029 -1.204 0.466
H -0.746 1.589 2.434
H -2.030 1.659 0.240
C -0.295 -1.820 -0.754
H 1.311 -1.227 2.153
S -0.120 1.447 -1.226
C -1.050 1.199 0.267
C 0.533 -2.852 -1.178
H 0.323 3.596 -2.072
C 1.059 -1.669 1.199
C -0.294 1.132 1.568

Rotational constants (GHz): 1.617, 0.554, 0.472

Fc1ccc(CO/C=C/c2ccc(Cl)cc2)cc1, C15H12ClFO

30
Fc1ccc(CO/C=C/c2ccc(Cl)cc2)cc1 C15H12ClFO
H 1.281 -4.080 -1.742
C -0.365 -2.703 -1.458
H 2.928 1.085 3.378
C 0.826 -3.143 -2.027
C 1.222 0.741 2.110
C 1.452 2.625 3.570
H -0.723 0.242 -3.078
H -3.074 -1.356 -1.863
H 1.419 -0.529 -4.103
C 1.963 1.444 3.051
C -1.644 0.979 -0.174
C -0.933 -1.490 -1.836
H -1.506 2.738 1.955
C -0.524 2.381 2.233
C -0.753 0.429 0.660
C 0.903 -1.126 -3.366
O -2.374 0.360 -1.134
H -2.375 -1.503 -0.245
F 2.592 -2.749 -3.521
H -0.849 -3.312 -0.705
H 1.622 -0.175 1.697
Cl 2.364 3.510 4.746
H -1.867 2.037 -0.162
C 0.209 3.098 3.169
C -0.292 -0.707 -2.793
H -0.183 4.008 3.598
H -0.488 -0.615 0.568
C -2.242 -1.050 -1.231
C 1.436 -2.340 -2.972
C -0.026 1.199 1.674

Rotational constants (GHz): 0.677, 0.149, 0.130

Fc1ccc(CO/C=C\c2ccc(Cl)cc2)cc1, C15H12ClFO

30
Fc1ccc(CO/C=C\c2ccc(Cl)cc2)cc1 C15H12ClFO
C -2.457 3.765 -0.587
H -3.447 1.932 -1.049
H 1.421 -2.342 -1.846
F 0.796 -3.467 4.096
C -0.486 -0.662 -1.570
Cl -1.170 6.069 -0.007
H 1.567 -4.930 2.118
H -0.736 -1.692 -1.800
C 0.943 -1.204 1.291
C -0.090 2.347 -0.971
C 1.403 -3.892 1.870
H -2.447 -0.089 -1.652
H 1.902 -4.089 -0.201
O 0.840 -0.404 -1.420
H -3.370 4.323 -0.438
H 0.832 1.810 -1.129
C 1.587 -3.408 0.580
C 0.985 -3.008 2.848
C -1.315 1.684 -1.125
C 1.618 -1.554 -1.114
C 1.367 -2.066 0.282
H 0.411 -1.021 3.378
C -0.045 3.691 -0.626
H 0.902 4.197 -0.509
H 2.652 -1.235 -1.230
H 0.753 -0.165 1.060
C -1.442 0.269 -1.470
C -1.228 4.391 -0.434
C 0.746 -1.672 2.584
C -2.490 2.422 -0.931

Rotational constants (GHz): 0.736, 0.143, 0.131